# Reaction energies, computed (gas phase, 298.15 K, from a machine-learned potential, ±0.8 kcal/mol)

reaction: type | heat of reaction (kcal/mol)
CS(=O)COCOCc1cccs1 + methane (C) → COCOCS(C)=O + 2-methylthiophene (Cc1cccs1): exchange of groups with methane | 4.8
CS(=O)COCOCc1cccs1 + chlorine (ClCl) → CS(=O)COCOCc1sccc1Cl + hydrogen chloride (Cl): chlorination of the aromatic ring | -27.6
CSCOCOCc1ccc(N)cc1 + methane (C) → COCOCSC + Cc1ccc(N)cc1: exchange of groups with methane | 5.4
CSCOCOCc1ccc(N)cc1 + chlorine (ClCl) → Nc1ccc(COCOCSCCl)cc1 + hydrogen chloride (Cl): chlorination of a saturated carbon | -26.3
CSCOCOCc1cccs1 + chlorine (ClCl) → CSCOC(Cl)OCc1cccs1 + hydrogen chloride (Cl): chlorination of a saturated carbon | -30.8
CSCOCOCc1cccs1 + chlorine (ClCl) → CSCOCOCc1sccc1Cl + hydrogen chloride (Cl): chlorination of the aromatic ring | -26.7
C[Si](C)(C)COCOCCCl → C=COCOC[Si](C)(C)C + hydrogen chloride (Cl): loss of hydrogen chloride | 11.5
C[Si](C)(C)COCOCCCl + chlorine (ClCl) → C[Si](C)(C)C(Cl)OCOCCCl + hydrogen chloride (Cl): chlorination of a saturated carbon | -33.1
Cc1ccc(COCOCS(C)=O)cc1 + chlorine (ClCl) → Cc1ccc(COCOCS(C)=O)c(Cl)c1 + hydrogen chloride (Cl): chlorination of the aromatic ring | -30.0
Cc1ccc(COCOCS(C)=O)cc1 + chlorine (ClCl) → Cc1ccc(COCOCS(=O)CCl)cc1 + hydrogen chloride (Cl): chlorination of a saturated carbon | -25.2
ClCCOCOCBr + ammonia (N) → NCOCOCCCl + hydrogen bromide (Br): exchange of bromine for amino | 1.1
ClCCOCOCBr + hydrogen chloride (Cl) → ClCCOCOCCl + hydrogen bromide (Br): exchange of bromine for chlorine | 2.8
Clc1ccc(COCOCC2CCC2)cc1 + chlorine (ClCl) → Clc1ccc(COCOCC2CCC2)c(Cl)c1 + hydrogen chloride (Cl): chlorination of the aromatic ring | -29.2
Clc1ccc(COCOCC2CCC2)cc1 + methane (C) → methylcyclobutane (CC1CCC1) + COCOCc1ccc(Cl)cc1: exchange of groups with methane | 5.5
Clc1ccc(COCOCc2ccccc2)cc1 + chlorine (ClCl) → Clc1ccc(COCOC(Cl)c2ccccc2)cc1 + hydrogen chloride (Cl): chlorination of a saturated carbon | -33.8
Clc1ccc(COCOCc2ccccc2)cc1 + methane (C) → COCOCc1ccc(Cl)cc1 + toluene (Cc1ccccc1): exchange of groups with methane | 6.1